Computed conformers (isolated molecules, atoms numbered as in the SMILES, hydrogens last, ±0.1 kcal/mol)

c1cc2c(c(O[C@H]3C[C@@H]4SCC[C@@H]34)c1)NCC2

conformer: shape | ΔE (kcal/mol)
1: C4-C5-O6-C7 176°; C5-O6-C7-C8 -169° | 0.00
2: C4-C5-O6-C7 179°; C5-O6-C7-C8 -172° | 0.17
3: C4-C5-O6-C7 176°; C5-O6-C7-C8 81° | 0.96

c1cc2c(c(OCC3CC3)c1)OCCC2

1: C4-C5-O6-C7 -177°; C5-O6-C7-C8 178°; O6-C7-C8-C9 152° | 0.00
2: C4-C5-O6-C7 -179°; C5-O6-C7-C8 179°; O6-C7-C8-C9 36° | 0.05
3: C4-C5-O6-C7 -64°; C5-O6-C7-C8 -55°; O6-C7-C8-C9 91° | 0.41
4: C4-C5-O6-C7 74°; C5-O6-C7-C8 -175°; O6-C7-C8-C9 81° | 0.82
5: C4-C5-O6-C7 74°; C5-O6-C7-C8 -167°; O6-C7-C8-C9 -148° | 1.10

c1cc2c(c(OC[C@H]3CCCOCC3)c1)CCCCC2

1: C4-C5-O6-C7 -174°; C5-O6-C7-C8 174°; O6-C7-C8-C9 178° | 0.00
2: C4-C5-O6-C7 164°; C5-O6-C7-C8 -70°; O6-C7-C8-C9 -179° | 0.26
3: C4-C5-O6-C7 -179°; C5-O6-C7-C8 180°; O6-C7-C8-C9 -61° | 0.47
4: C4-C5-O6-C7 163°; C5-O6-C7-C8 -69°; O6-C7-C8-C9 -177° | 0.51
5: C4-C5-O6-C7 -160°; C5-O6-C7-C8 68°; O6-C7-C8-C9 60° | 0.88

c1cc2c(c(OCc3ccc4ccccc4c3)c1)CCNC2

1: C4-C5-O6-C7 -180°; C5-O6-C7-C8 -75°; O6-C7-C8-C9 165° | 0.00
2: C4-C5-O6-C7 -177°; C5-O6-C7-C8 -74°; O6-C7-C8-C9 161° | 0.04
3: C4-C5-O6-C7 176°; C5-O6-C7-C8 74°; O6-C7-C8-C9 34° | 0.10
4: C4-C5-O6-C7 179°; C5-O6-C7-C8 -179°; O6-C7-C8-C9 178° | 0.17
5: C4-C5-O6-C7 177°; C5-O6-C7-C8 -176°; O6-C7-C8-C9 57° | 0.19

c1cc2c(c(S[C@H]3CCCN3)c1)CCCC2

1: C4-C5-S6-C7 -85°; C5-S6-C7-C8 -171° | 0.00
2: C4-C5-S6-C7 -90°; C5-S6-C7-C8 -54° | 2.64
3: C4-C5-S6-C7 110°; C5-S6-C7-C8 -48° | 2.69
4: C4-C5-S6-C7 100°; C5-S6-C7-C8 179° | 2.90
5: C4-C5-S6-C7 -93°; C5-S6-C7-C8 -70° | 3.12

c1cc2c(c(SCC3CC3)c1)CNCC2

1: C4-C5-S6-C7 -102°; C5-S6-C7-C8 69°; S6-C7-C8-C9 -156° | 0.00
2: C4-C5-S6-C7 104°; C5-S6-C7-C8 -68°; S6-C7-C8-C9 87° | 0.28
3: C4-C5-S6-C7 -103°; C5-S6-C7-C8 63°; S6-C7-C8-C9 81° | 0.37
4: C4-C5-S6-C7 79°; C5-S6-C7-C8 62°; S6-C7-C8-C9 -159° | 0.60
5: C4-C5-S6-C7 108°; C5-S6-C7-C8 -59°; S6-C7-C8-C9 -80° | 0.92